Distorted molecules: calculated positions (Å) and forces (eV/Å, ±0.009); atoms in the order of the SMILES, hydrogens last

# C[C@@H](F)[C@@H]1CO1

Energy above the relaxed shape: 1.860 eV

{"atoms": ["C", "C", "F", "C", "C", "O", "H", "H", "H", "H", "H", "H", "H"],
 "positions": [[-0.203, 1.23, 1.209], [0.238, 0.714, -0.049], [1.639, 1.046, -0.191], [0.039, -0.773, -0.09], [-0.257, -1.594, -1.522], [-1.151, -1.225, -0.545], [-0.264, 2.402, 1.288], [0.412, 0.845, 2.024], [-1.301, 0.994, 1.374], [-0.166, 1.095, -0.961], [0.547, -1.49, 0.742], [0.333, -2.416, -1.634], [-0.185, -0.897, -2.247]],
 "forces": [[-2.738, 3.435, 2.415], [2.342, -1.139, -1.756], [-0.963, -0.603, 0.229], [2.834, -3.083, -0.362], [1.533, 3.395, 3.507], [-3.237, -1.198, 0.913], [0.693, -2.121, -0.341], [-0.233, 0.05, -0.078], [1.289, -0.277, -0.089], [-0.826, 0.569, -0.259], [-1.15, 2.01, -1.831], [0.484, -2.947, 0.374], [-0.029, 1.909, -2.724]]}

# COC(=O)C[C@@H](CC=O)[Si](C)(C)C

Energy above the relaxed shape: 7.599 eV

{"atoms": ["C", "O", "C", "O", "C", "C", "C", "C", "O", "Si", "C", "C", "C", "H", "H", "H", "H", "H", "H", "H", "H", "H", "H", "H", "H", "H", "H", "H", "H", "H", "H"],
 "positions": [[0.57, -4.089, -1.108], [-0.09, -2.976, -0.742], [-0.018, -1.915, -1.569], [0.456, -1.997, -2.456], [-0.899, -0.684, -0.631], [0.1, 0.153, -0.003], [1.326, 0.512, -0.807], [2.49, -0.373, -1.002], [2.624, -1.394, -0.314], [-0.719, 1.498, 0.921], [0.487, 2.23, 2.191], [-1.303, 2.759, -0.27], [-2.185, 0.737, 1.94], [1.636, -3.675, -1.369], [0.33, -4.273, -2.238], [0.409, -4.806, -0.562], [-1.21, -0.134, -1.639], [-1.559, -1.29, -0.13], [0.599, -0.555, 0.773], [1.01, 0.92, -1.728], [1.768, 1.355, -0.261], [3.223, -0.212, -1.623], [0.065, 3.032, 2.75], [1.285, 2.625, 1.719], [0.818, 1.528, 2.876], [-1.804, 3.6, 0.255], [-0.401, 3.133, -0.813], [-1.979, 2.242, -1.002], [-3.012, 0.388, 1.274], [-1.906, 0.051, 2.483], [-2.54, 1.367, 2.522]],
 "forces": [[4.632, 7.54, -10.712], [-2.785, 0.678, 3.697], [-14.596, 2.36, 27.108], [13.723, -0.118, -27.001], [2.676, -0.609, -8.348], [2.684, -2.433, 3.238], [-0.219, 1.901, 0.2], [-3.817, -4.04, 5.092], [-0.128, 1.001, -0.628], [-0.67, 0.035, 2.385], [-2.979, -0.4, -0.606], [-0.076, 0.389, -0.759], [0.372, 1.408, -11.417], [-0.984, -1.777, 1.417], [-0.231, -0.586, 1.828], [-1.194, -7.308, 5.822], [-0.696, -0.84, 2.279], [-1.742, -0.601, 1.294], [-0.917, 1.123, -0.376], [-0.115, 0.619, -1.438], [0.225, 0.256, -0.235], [3.778, 1.764, -3.854], [-0.645, 0.676, 0.441], [2.869, 1.269, -1.625], [0.622, -1.575, 1.271], [0.186, -0.492, -0.608], [-0.795, -0.05, 0.248], [0.431, 0.78, 0.564], [0.692, 0.182, 0.458], [3.095, -7.485, 5.163], [-3.393, 6.33, 5.106]]}